Reaction energies, calculated (gas phase, 298.15 K, ±0.6 kcal/mol):

reaction: reaction enthalpy (kcal/mol), Gibbs energy of reaction (kcal/mol), log10 K
C=CC=CC(=O)CO + [H][H] (hydrogen) = CCC=CC(=O)CO: -26.6, -18.0, 13.2
C=CC=CC(=O)CO + Cl (hydrogen chloride) = C=CCC(Cl)C(=O)CO: -5.6, 4.8, -3.5
C=CC=CC(=O)CO + O (water) = O=C(C=CCCO)CO: -4.8, 6.1, -4.5
C=CC=CC(=O)CO + C (methane) = C=CC (propene) + C=CC(=O)CO: 9.7, 7.7, -5.6
C=CC=CC(=O)CO + O (water) = C=CCC(O)C(=O)CO: -4.7, 6.6, -4.9
C=CC=CC(=O)CO + C (methane) = C=C (ethylene) + CC=CC(=O)CO: 8.4, 7.2, -5.3
C=CC=CC(=O)CO + [H][H] (hydrogen) = C=CCCC(=O)CO: -22.9, -14.5, 10.6
C=CC=CC(=O)CO + BrBr (bromine) = O=C(C=CC(Br)CBr)CO: -23.2, -12.0, 8.8